Acidities, computed (isolated molecules, 298.15 K, from a machine-learned potential, ±0.6 kcal/mol)

COc1cc2ccc(OC(C)=O)cc2o1

ion formed: atom, deprotonation enthalpy (kcal/mol)
[CH2-]C(=O)Oc1ccc2cc(OC)oc2c1: C, 362.8

COc1ccc2cc(C(=O)O)oc2c1

COc1ccc2cc(C(=O)[O-])oc2c1: O, 336.2